## Reaction enthalpies from bond strengths (calculated, gas phase, 298.15 K, bond dissociation enthalpies in kJ/mol, from a machine-learned potential, ±2 kJ/mol)

CCN[N+](=O)[O-] + Br → CC(Br)N[N+](=O)[O-] + [H][H]; broken C-H in CCN[N+](=O)[O-] 392.6, Br-H in Br 364.7; formed C-Br in CC(Br)N[N+](=O)[O-] 272.6, H-H in [H][H] 435.4; ΔH 757.3 - 708.0 = 49.3 kJ/mol

COCC=CCC(N)=O + O → NO + COCC=CCC=O; broken N-C in COCC=CCC(N)=O 418.8, O-H in O 496.4; formed N-O in NO 265.9, C-H in COCC=CCC=O 373.2; ΔH 915.2 - 639.1 = 276.1 kJ/mol

N#CC(CN)CCl + OO → N#CC(O)(CN)CCl + O; broken C-H in N#CC(CN)CCl 385.2, O-O in OO 209.5; formed C-O in N#CC(O)(CN)CCl 369.5, H-O in O 496.4; ΔH 594.7 - 865.9 = -271.2 kJ/mol